**Bond strengths of Sc1cccc(S)c1 (computed, isolated molecules, 298.15 K, ±0.02 eV)**

| bond | radicals formed | bond dissociation enthalpy (eV) |
| --- | --- | --- |
| C-S | sulfanyl radical ([SH]) + Sc1c[c]ccc1 | 3.796 |
| S-H | [S]c1cccc(S)c1 + hydrogen atom ([H]) | 3.496 |
| C-H | Sc1[c]ccc(S)c1 + hydrogen atom ([H]) | 4.925 |
| C-H | Sc1c[c]cc(S)c1 + hydrogen atom ([H]) | 4.882 |
| C-H | Sc1[c]c(S)ccc1 + hydrogen atom ([H]) | 4.900 |